Conformers of CC(=O)NC/C(O)=C/C(F)F (computed, isolated molecules, atoms numbered as in the SMILES, hydrogens last, ±0.004 eV)

| conformer | shape | relative energy (eV) |
| --- | --- | --- |
| 1 | C1-C2-N4-C5 -175°; C2-N4-C5-C6 -77°; N4-C5-C6-O7 65°; C5-C6-O7-H18 -6°; C6-C8-C9-F10 -123°; hydrogen bond O7-H···O3 1.78 Å | 0.000 |
| 2 | C1-C2-N4-C5 174°; C2-N4-C5-C6 77°; N4-C5-C6-O7 -64°; C5-C6-O7-H18 5°; C6-C8-C9-F10 -124°; hydrogen bond O7-H···O3 1.78 Å | 0.000 |
| 3 | C1-C2-N4-C5 173°; C2-N4-C5-C6 -88°; N4-C5-C6-O7 -68°; C5-C6-O7-H18 177°; C6-C8-C9-F10 -112° | 0.180 |
| 4 | C1-C2-N4-C5 175°; C2-N4-C5-C6 -89°; N4-C5-C6-O7 -67°; C5-C6-O7-H18 177°; C6-C8-C9-F10 6° | 0.181 |